Bond dissociation enthalpy by substituent, calculated (gas phase, 298.15 K, ±2 kJ/mol)

substituent: molecule | product | bond dissociation enthalpy (kJ/mol)
H: C1CNCCN1 | C1CNCC[N]1 + [H] | 395
ethynyl: C#CN1CCNCC1 | C#CN1CC[N]CC1 + [H] | 396
hydroxy: ON1CCNCC1 | ON1CC[N]CC1 + [H] | 397
tert-butyl: CC(C)(C)N1CCNCC1 | CC(C)(C)N1CC[N]CC1 + [H] | 397
isopropyl: CC(C)N1CCNCC1 | CC(C)N1CC[N]CC1 + [H] | 398
ethyl: CCN1CCNCC1 | CCN1CC[N]CC1 + [H] | 398
methyl: CN1CCNCC1 | CN1CC[N]CC1 + [H] | 398
benzyl: c1ccc(CN2CCNCC2)cc1 | c1ccc(CN2CC[N]CC2)cc1 + [H] | 399
aminomethyl: NCN1CCNCC1 | NCN1CC[N]CC1 + [H] | 399
chloro: ClN1CCNCC1 | ClN1CC[N]CC1 + [H] | 399
amino: NN1CCNCC1 | NN1CC[N]CC1 + [H] | 400
cyano: N#CN1CCNCC1 | N#CN1CC[N]CC1 + [H] | 400
carboxy: O=C(O)N1CCNCC1 | O=C(O)N1CC[N]CC1 + [H] | 400
acetamido: CC(=O)NN1CCNCC1 | CC(=O)NN1CC[N]CC1 + [H] | 400
vinyl: C=CN1CCNCC1 | C=CN1CC[N]CC1 + [H] | 400
methylthio: CSN1CCNCC1 | CSN1CC[N]CC1 + [H] | 400
nitro: O=[N+]([O-])N1CCNCC1 | O=[N+]([O-])N1CC[N]CC1 + [H] | 401
formyl: O=CN1CCNCC1 | O=CN1CC[N]CC1 + [H] | 401
trifluoromethyl: FC(F)(F)N1CCNCC1 | FC(F)(F)N1CC[N]CC1 + [H] | 403
methylsulfonyl: CS(=O)(=O)N1CCNCC1 | CS(=O)(=O)N1CC[N]CC1 + [H] | 404

silyl: CC(=O)NC(N)C(=O)NC[SiH3] | CC(=O)NC(N)C(=O)[N]C[SiH3] + [H] | 456
dimethylamino: CC(=O)NC(N)C(=O)NCN(C)C | CC(=O)NC(N)C(=O)[N]CN(C)C + [H] | 465
isopropyl: CC(=O)NC(N)C(=O)NCC(C)C | CC(=O)NC(N)C(=O)[N]CC(C)C + [H] | 465
methyl: CCNC(=O)C(N)NC(C)=O | CC[N]C(=O)C(N)NC(C)=O + [H] | 466
carbamoyl: CC(=O)NC(N)C(=O)NCC(N)=O | CC(=O)NC(N)C(=O)[N]CC(N)=O + [H] | 466
phenyl: CC(=O)NC(N)C(=O)NCc1ccccc1 | CC(=O)NC(N)C(=O)[N]Cc1ccccc1 + [H] | 467
cyclopropyl: CC(=O)NC(N)C(=O)NCC1CC1 | CC(=O)NC(N)C(=O)[N]CC1CC1 + [H] | 467
hydroxymethyl: CC(=O)NC(N)C(=O)NCCO | CC(=O)NC(N)C(=O)[N]CCO + [H] | 468
vinyl: C=CCNC(=O)C(N)NC(C)=O | C=CC[N]C(=O)C(N)NC(C)=O + [H] | 468
acetamido: CC(=O)NCNC(=O)C(N)NC(C)=O | CC(=O)NC[N]C(=O)C(N)NC(C)=O + [H] | 468
methylsulfonyl: CC(=O)NC(N)C(=O)NCS(C)(=O)=O | CC(=O)NC(N)C(=O)[N]CS(C)(=O)=O + [H] | 469
amino: CC(=O)NC(N)C(=O)NCN | CC(=O)NC(N)C(=O)[N]CN + [H] | 471
ethynyl: C#CCNC(=O)C(N)NC(C)=O | C#CC[N]C(=O)C(N)NC(C)=O + [H] | 471
hydroxy: CC(=O)NC(N)C(=O)NCO | CC(=O)NC(N)C(=O)[N]CO + [H] | 472
cyano: CC(=O)NC(N)C(=O)NCC#N | CC(=O)NC(N)C(=O)[N]CC#N + [H] | 473
fluoro: CC(=O)NC(N)C(=O)NCF | CC(=O)NC(N)C(=O)[N]CF + [H] | 474
2-furyl: CC(=O)NC(N)C(=O)NCc1ccco1 | CC(=O)NC(N)C(=O)[N]Cc1ccco1 + [H] | 475
carboxy: CC(=O)NC(N)C(=O)NCC(=O)O | CC(=O)NC(N)C(=O)[N]CC(=O)O + [H] | 478
mercapto: CC(=O)NC(N)C(=O)NCS | CC(=O)NC(N)C(=O)[N]CS + [H] | 479
acetoxy: CC(=O)NC(N)C(=O)NCOC(C)=O | CC(=O)NC(N)C(=O)[N]COC(C)=O + [H] | 479

amino: NCNS(=O)(=O)c1cccc(C(=O)O)c1 | NCN[S](=O)=O + O=C(O)c1c[c]ccc1 | 346
aminomethyl: NCCNS(=O)(=O)c1cccc(C(=O)O)c1 | NCCN[S](=O)=O + O=C(O)c1c[c]ccc1 | 352
isopropyl: CC(C)CNS(=O)(=O)c1cccc(C(=O)O)c1 | CC(C)CN[S](=O)=O + O=C(O)c1c[c]ccc1 | 352
methyl: CCNS(=O)(=O)c1cccc(C(=O)O)c1 | CCN[S](=O)=O + O=C(O)c1c[c]ccc1 | 353
dimethylamino: CN(C)CNS(=O)(=O)c1cccc(C(=O)O)c1 | CN(C)CN[S](=O)=O + O=C(O)c1c[c]ccc1 | 353
H: CNS(=O)(=O)c1cccc(C(=O)O)c1 | CN[S](=O)=O + O=C(O)c1c[c]ccc1 | 353
methoxycarbonyl: COC(=O)CNS(=O)(=O)c1cccc(C(=O)O)c1 | COC(=O)CN[S](=O)=O + O=C(O)c1c[c]ccc1 | 353
carbamoyl: NC(=O)CNS(=O)(=O)c1cccc(C(=O)O)c1 | NC(=O)CN[S](=O)=O + O=C(O)c1c[c]ccc1 | 354
hydroxymethyl: O=C(O)c1cccc(S(=O)(=O)NCCO)c1 | O=C(O)c1c[c]ccc1 + O=[S](=O)NCCO | 354
vinyl: C=CCNS(=O)(=O)c1cccc(C(=O)O)c1 | C=CCN[S](=O)=O + O=C(O)c1c[c]ccc1 | 354
trifluoromethyl: O=C(O)c1cccc(S(=O)(=O)NCC(F)(F)F)c1 | O=C(O)c1c[c]ccc1 + O=[S](=O)NCC(F)(F)F | 354
tert-butyl: CC(C)(C)CNS(=O)(=O)c1cccc(C(=O)O)c1 | CC(C)(C)CN[S](=O)=O + O=C(O)c1c[c]ccc1 | 354
methylthio: CSCNS(=O)(=O)c1cccc(C(=O)O)c1 | CSCN[S](=O)=O + O=C(O)c1c[c]ccc1 | 355
methoxy: COCNS(=O)(=O)c1cccc(C(=O)O)c1 | COCN[S](=O)=O + O=C(O)c1c[c]ccc1 | 356
fluoro: O=C(O)c1cccc(S(=O)(=O)NCF)c1 | O=C(O)c1c[c]ccc1 + O=[S](=O)NCF | 357
bromo: O=C(O)c1cccc(S(=O)(=O)NCBr)c1 | O=C(O)c1c[c]ccc1 + O=[S](=O)NCBr | 358
methylsulfonyl: CS(=O)(=O)CNS(=O)(=O)c1cccc(C(=O)O)c1 | CS(=O)(=O)CN[S](=O)=O + O=C(O)c1c[c]ccc1 | 359
acetamido: CC(=O)NCNS(=O)(=O)c1cccc(C(=O)O)c1 | CC(=O)NCN[S](=O)=O + O=C(O)c1c[c]ccc1 | 360
nitro: O=C(O)c1cccc(S(=O)(=O)NC[N+](=O)[O-])c1 | O=C(O)c1c[c]ccc1 + O=[N+]([O-])CN[S](=O)=O | 361
hydroxy: O=C(O)c1cccc(S(=O)(=O)NCO)c1 | O=C(O)c1c[c]ccc1 + O=[S](=O)NCO | 362